Computed bond dissociation enthalpies of C#CCCC(=O)SCCOC (isolated molecules, 298.15 K, ±0.02 eV):

bond: radicals formed | bond dissociation enthalpy (eV)
C-C: C#C[CH2] + [CH2]C(=O)SCCOC | 3.190
C-S: C#CCC[C]=O + COCC[S] | 3.286
C-S: C#CCCC(=O)[S] + [CH2]COC | 3.404
C-C: C#CCCC(=O)S[CH2] + [CH2]OC | 3.521
C-C: C#CC[CH2] + COCCS[C]=O | 3.625
C-O: C#CCCC(=O)SCC[O] + methyl radical, [CH3] | 3.631
C-O: C#CCCC(=O)SC[CH2] + methoxy radical, C[O] | 3.683
C-H: C#C[CH]CC(=O)SCCOC + hydrogen atom, [H] | 3.880
C-H: C#CCCC(=O)SC[CH]OC + hydrogen atom, [H] | 4.041
C-H: C#CC[CH]C(=O)SCCOC + hydrogen atom, [H] | 4.057
C-H: C#CCCC(=O)S[CH]COC + hydrogen atom, [H] | 4.154
C-H: C#CCCC(=O)SCCO[CH2] + hydrogen atom, [H] | 4.182
C-C: [C]#C + [CH2]CC(=O)SCCOC | 5.421
C-H: [C]#CCCC(=O)SCCOC + hydrogen atom, [H] | 5.781